## Reaction enthalpies from bond strengths, computed (isolated molecules, 298.15 K, bond dissociation enthalpies in kJ/mol, machine-learned potential, ±2 kJ/mol)

CC(C)C(Cl)CC#N + Cl (hydrogen chloride) -> ClCl (chlorine) + CC(C)CCC#N; broken Cl-C in CC(C)C(Cl)CC#N 356, Cl-H in Cl (hydrogen chloride) 431; formed Cl-Cl in ClCl (chlorine) 242, C-H in CC(C)CCC#N 421; ΔH 787 - 663 = 124 kJ/mol